Distorted molecules: computed positions (nm), relaxed positions (nm), forces (kJ/mol/nm, ±9) and work on the way back, half of force times distance (kJ/mol); atoms in the order of the SMILES, hydrogens last

C#CCNC(=O)NCC(=O)O

C1: at (-0.4718, 0.1077, 0.0139); relaxed (-0.4645, 0.1043, 0.0169); force (1202, -1008, 90); work (6.2)
C2: at (-0.3902, 0.0244, -0.0016); relaxed (-0.3718, 0.0273, 0.0179); force (5046, -4325, 488); work (44.9)
C3: at (-0.2673, -0.0793, 0.0147); relaxed (-0.2586, -0.0649, 0.0165); force (-611, 4448, -4499); work (25.3)
N4: at (-0.1230, 0.0223, 0.0027); relaxed (-0.1345, 0.0096, 0.0023); force (-2314, -21997, 13031); work (150.4)
C5: at (-0.0193, -0.0666, 0.0134); relaxed (-0.0176, -0.0624, 0.0010); force (-815, -1465, 417); work (-6.4)
O6: at (-0.0085, -0.1938, 0.0483); relaxed (-0.0129, -0.1807, 0.0300); force (-976, 5584, -1545); work (52.9)
N7: at (0.0747, 0.0148, -0.0258); relaxed (0.0933, 0.0099, -0.0353); force (9402, 709, -1617); work (93.4)
C8: at (0.2312, -0.0573, -0.0159); relaxed (0.2225, -0.0508, -0.0164); force (-3766, 4987, -12133); work (35.6)
C9: at (0.3037, 0.0583, 0.0006); relaxed (0.3260, 0.0574, -0.0043); force (8963, -10865, -29); work (104.9)
O10: at (0.2946, 0.1651, -0.0129); relaxed (0.3023, 0.1754, 0.0009); force (-2607, 12637, -843); work (49.2)
O11: at (0.4484, 0.0002, 0.0085); relaxed (0.4499, 0.0066, 0.0009); force (601, 3592, 677); work (9.4)
H12: at (-0.5444, 0.1710, 0.0079); relaxed (-0.5465, 0.1716, 0.0169); force (-3662, 3298, -92); work (4.4)
H13: at (-0.2670, -0.1508, -0.0762); relaxed (-0.2710, -0.1375, -0.0641); force (234, 1202, 1659); work (17.6)
H14: at (-0.2796, -0.1270, 0.1048); relaxed (-0.2546, -0.1211, 0.1095); force (387, -893, 1965); work (6.8)
H15: at (-0.1438, 0.0870, -0.0377); relaxed (-0.1389, 0.0926, -0.0542); force (-4049, 16153, -10820); work (124.6)
H16: at (0.1006, 0.1240, -0.0245); relaxed (0.0920, 0.1099, -0.0227); force (-1934, -3162, 217); work (30.8)
H17: at (0.2526, -0.1420, -0.0849); relaxed (0.2496, -0.1159, -0.0996); force (111, 1547, -342); work (22.5)
H18: at (0.2119, -0.0984, 0.0564); relaxed (0.2253, -0.1124, 0.0737); force (-2580, -7423, 13649); work (152.7)
H19: at (0.5160, 0.0852, 0.0162); relaxed (0.5103, 0.0813, 0.0101); force (-2633, -3019, -273); work (14.2)

Sum of the work: 939.5 kJ/mol. Energy above the relaxed shape: 981.0 kJ/mol

O=[N+]([O-])c1ccc(/C=C/C=N/CF)cc1

O1: at (0.1047, 0.5446, 0.0183); relaxed (0.1047, 0.5446, 0.0183); force (-20, 90, -79); work (0.0)
N2: at (0.0498, 0.4882, -0.0751); relaxed (0.0498, 0.4882, -0.0751); force (35, 66, 64); work (0.0)
O3: at (0.0110, 0.5434, -0.1770); relaxed (0.0110, 0.5434, -0.1770); force (-13, -4, -26); work (0.0)
C4: at (0.0287, 0.3434, -0.0642); relaxed (0.0287, 0.3434, -0.0642); force (175, 215, 256); work (0.0)
C5: at (-0.0348, 0.2769, -0.1677); relaxed (-0.0348, 0.2769, -0.1677); force (-11, -49, 1); work (0.0)
C6: at (-0.0539, 0.1401, -0.1560); relaxed (-0.0539, 0.1401, -0.1560); force (-1, -34, 12); work (0.0)
C7: at (-0.0103, 0.0700, -0.0431); relaxed (-0.0103, 0.0700, -0.0431); force (-18, 51, -82); work (0.0)
C8: at (-0.0330, -0.0743, -0.0372); relaxed (-0.0330, -0.0743, -0.0372); force (-8, 1, 5); work (0.0)
C9: at (0.0022, -0.1569, 0.0627); relaxed (0.0022, -0.1569, 0.0627); force (0, -17, -4); work (0.0)
C10: at (-0.0256, -0.2993, 0.0561); relaxed (-0.0256, -0.2993, 0.0561); force (7, -21, 21); work (0.0)
N11: at (0.0099, -0.3763, 0.1514); relaxed (0.0099, -0.3763, 0.1514); force (-5, 14, -17); work (0.0)
C12: at (-0.0180, -0.5154, 0.1425); relaxed (-0.0180, -0.5154, 0.1425); force (-1, 26, -26); work (0.0)
F13: at (-0.0843, -0.5536, 0.0265); relaxed (-0.0843, -0.5536, 0.0265); force (5, -5, 9); work (0.0)
C14: at (0.0536, 0.1410, 0.0594); relaxed (0.0536, 0.1410, 0.0594); force (135, 72, 258); work (0.0)
C15: at (0.0734, 0.2776, 0.0496); relaxed (0.0734, 0.2776, 0.0496); force (1903, 2026, 3077); work (0.0)
H16: at (-0.0679, 0.3319, -0.2544); relaxed (-0.0679, 0.3319, -0.2544); force (11, 8, 20); work (0.0)
H17: at (-0.1034, 0.0863, -0.2357); relaxed (-0.1034, 0.0863, -0.2357); force (-6, -3, -11); work (0.0)
H18: at (-0.0833, -0.1172, -0.1233); relaxed (-0.0833, -0.1172, -0.1233); force (4, 8, 4); work (0.0)
H19: at (0.0526, -0.1222, 0.1519); relaxed (0.0526, -0.1222, 0.1519); force (7, 4, 8); work (0.0)
H20: at (-0.0770, -0.3367, -0.0325); relaxed (-0.0770, -0.3367, -0.0325); force (3, 4, 1); work (0.0)
H21: at (0.0759, -0.5703, 0.1456); relaxed (0.0759, -0.5703, 0.1456); force (6, -6, 2); work (0.0)
H22: at (-0.0809, -0.5440, 0.2266); relaxed (-0.0809, -0.5440, 0.2266); force (-14, -10, 15); work (0.0)
H23: at (0.0884, 0.0893, 0.1477); relaxed (0.0884, 0.0893, 0.1477); force (-13, -4, -25); work (0.0)
H24: at (0.1372, 0.3503, 0.1512); relaxed (0.1224, 0.3336, 0.1277); force (-2179, -2434, -3485); work (77.4)

Sum of the work: 77.4 kJ/mol. Energy above the relaxed shape: 104.0 kJ/mol